**Reaction thermochemistry, calculated (gas phase, 298.15 K, from a machine-learned potential, ±4 kJ/mol)**

| reaction | type | ΔH (kJ/mol) | ΔG (kJ/mol) |
| --- | --- | --- | --- |
| CC(=O)OCC(N)CCc1ccccc1 + nitric acid, O[N+](=O)[O-] → CC(=O)OCC(N)CCc1cccc([N+](=O)[O-])c1 + water, O | nitration of the aromatic ring with nitric acid | -125 | -119 |
| CC(=O)OCC(N)CCc1ccccc1 + nitric acid, O[N+](=O)[O-] → CC(=O)OCC(N)CCc1ccccc1[N+](=O)[O-] + water, O | nitration of the aromatic ring with nitric acid | -119 | -111 |